## Proton affinities (calculated, isolated molecules, 298.15 K, ±0.5 kcal/mol)

### COc1nccc(S)n1

{"ion_formed": "COc1nc(S)cc[nH+]1", "atom": "N", "proton_affinity_kcal_per_mol": 223.0}
{"ion_formed": "COc1nccc(S)[nH+]1", "atom": "N", "proton_affinity_kcal_per_mol": 217.9}
{"ion_formed": "C[OH+]c1nccc(S)n1", "atom": "O", "proton_affinity_kcal_per_mol": 185.8}
{"ion_formed": "COc1nccc([SH2+])n1", "atom": "S", "proton_affinity_kcal_per_mol": 181.2}

### CSc1ccnc(N)n1

{"ion_formed": "CSc1cc[nH+]c(N)n1", "atom": "N", "proton_affinity_kcal_per_mol": 226.5}
{"ion_formed": "CSc1ccnc(N)[nH+]1", "atom": "N", "proton_affinity_kcal_per_mol": 220.9}
{"ion_formed": "CSc1ccnc([NH3+])n1", "atom": "N", "proton_affinity_kcal_per_mol": 206.4}
{"ion_formed": "C[SH+]c1ccnc(N)n1", "atom": "S", "proton_affinity_kcal_per_mol": 195.9}

### CSc1nccc(O)n1

{"ion_formed": "CSc1nc(O)cc[nH+]1", "atom": "N", "proton_affinity_kcal_per_mol": 221.8}
{"ion_formed": "CSc1nccc(O)[nH+]1", "atom": "N", "proton_affinity_kcal_per_mol": 214.4}
{"ion_formed": "C[SH+]c1nccc(O)n1", "atom": "S", "proton_affinity_kcal_per_mol": 194.6}
{"ion_formed": "CSc1nccc([OH2+])n1", "atom": "O", "proton_affinity_kcal_per_mol": 170.1}

### Cc1nccc(C#N)n1

{"ion_formed": "Cc1nc(C#N)cc[nH+]1", "atom": "N", "proton_affinity_kcal_per_mol": 206.3}
{"ion_formed": "Cc1nccc(C#N)[nH+]1", "atom": "N", "proton_affinity_kcal_per_mol": 204.6}
{"ion_formed": "Cc1nccc(C#[NH+])n1", "atom": "N", "proton_affinity_kcal_per_mol": 185.2}

### Cc1nccc(O)n1

{"ion_formed": "Cc1nc(O)cc[nH+]1", "atom": "N", "proton_affinity_kcal_per_mol": 221.8}
{"ion_formed": "Cc1nccc(O)[nH+]1", "atom": "N", "proton_affinity_kcal_per_mol": 213.7}
{"ion_formed": "Cc1nccc([OH2+])n1", "atom": "O", "proton_affinity_kcal_per_mol": 169.1}